## Calculated conformers (gas phase, atoms numbered as in the SMILES, hydrogens last, ±0.1 kcal/mol)

### C#CCOCOCC(C)(C)C

conformer,shape,relative energy (kcal/mol)
1,C2-C3-O4-C5 -66°; C3-O4-C5-O6 -64°; O4-C5-O6-C7 -69°; C5-O6-C7-C8 176°; O6-C7-C8-C9 60°,0.00
2,C2-C3-O4-C5 177°; C3-O4-C5-O6 63°; O4-C5-O6-C7 67°; C5-O6-C7-C8 -177°; O6-C7-C8-C9 61°,0.96
3,C2-C3-O4-C5 -179°; C3-O4-C5-O6 64°; O4-C5-O6-C7 68°; C5-O6-C7-C8 -174°; O6-C7-C8-C9 -60°,0.97
4,C2-C3-O4-C5 -93°; C3-O4-C5-O6 66°; O4-C5-O6-C7 67°; C5-O6-C7-C8 166°; O6-C7-C8-C9 59°,1.11

### C#CCOCOCC1CC1

conformer,shape,relative energy (kcal/mol)
1,C2-C3-O4-C5 67°; C3-O4-C5-O6 64°; O4-C5-O6-C7 68°; C5-O6-C7-C8 -87°; O6-C7-C8-C9 -75°,0.00
2,C2-C3-O4-C5 -66°; C3-O4-C5-O6 -64°; O4-C5-O6-C7 -68°; C5-O6-C7-C8 180°; O6-C7-C8-C9 35°,0.26
3,C2-C3-O4-C5 175°; C3-O4-C5-O6 -64°; O4-C5-O6-C7 -67°; C5-O6-C7-C8 86°; O6-C7-C8-C9 74°,0.53
4,C2-C3-O4-C5 -69°; C3-O4-C5-O6 -66°; O4-C5-O6-C7 -69°; C5-O6-C7-C8 -78°; O6-C7-C8-C9 -145°,0.67
5,C2-C3-O4-C5 177°; C3-O4-C5-O6 66°; O4-C5-O6-C7 68°; C5-O6-C7-C8 -180°; O6-C7-C8-C9 -83°,0.90